Electron affinities of radicals, calculated (gas phase, 298.15 K, machine-learned potential, ±0.02 eV):

radical,anion,electron affinity (eV)
CC(C)OC(=O)C[CH]C#N,CC(C)OC(=O)C[CH-]C#N,1.716
CC(C)OC(=O)[CH]Cl,CC(C)OC(=O)[CH-]Cl,1.913
CC(C)OC(=O)C[CH]C(=O)O,CC(C)OC(=O)C[CH-]C(=O)O,1.914
CC(C)OC(=O)[CH]CO,CC(C)OC(=O)[CH-]CO,1.975
CC(C)OC(=O)CC[O],CC(C)OC(=O)CC[O-],2.125
CC(C)OC(=O)[CH]CC#N,CC(C)OC(=O)[CH-]CC#N,2.239
CC(C)OC(=O)[CH]CC(=O)O,CC(C)OC(=O)[CH-]CC(=O)O,2.562
CC(C)OC(=O)[CH]C=O,CC(C)OC(=O)[CH-]C=O,2.850
CC(C)OC(=O)CCC([O])=O,CC(C)OC(=O)CCC(=O)[O-],3.594